Enthalpies of homolysis (calculated, isolated molecules, 298.15 K, machine-learned potential, ±0.6 kcal/mol)

CSc1ccon1:

| bond | radicals formed | enthalpy of homolysis (kcal/mol) |
| --- | --- | --- |
| C-S | [CH3] + [S]c1ccon1 | 72.7 |
| C-S | C[S] + [c]1ccon1 | 91.9 |
| C-H | [CH2]Sc1ccon1 + [H] | 95.9 |
| C-H | CSc1c[c]on1 + [H] | 118.3 |
| C-H | CSc1[c]con1 + [H] | 121.9 |

CN(Cc1ccco1)C(=O)CC1CO1:

| bond | radicals formed | enthalpy of homolysis (kcal/mol) |
| --- | --- | --- |
| C-N | C[N]C(=O)CC1CO1 + [CH2]c1ccco1 | 74.9 |
| C-H | CN([CH]c1ccco1)C(=O)CC1CO1 + [H] | 83.6 |
| C-C | CN([C]=O)Cc1ccco1 + [CH2]C1CO1 | 83.8 |
| C-N | [CH3] + O=C(CC1CO1)[N]Cc1ccco1 | 90.4 |
| C-C | [CH2]C(=O)N(C)Cc1ccco1 + [CH]1CO1 | 93.3 |
| C-N | C[N]Cc1ccco1 + O=[C]CC1CO1 | 93.3 |
| C-H | [CH2]N(Cc1ccco1)C(=O)CC1CO1 + [H] | 93.7 |
| C-H | CN(Cc1ccco1)C(=O)[CH]C1CO1 + [H] | 93.8 |
| C-H | CN(Cc1ccco1)C(=O)C[C]1CO1 + [H] | 102.1 |
| C-C | [CH2]N(C)C(=O)CC1CO1 + [c]1ccco1 | 104.1 |
| C-H | CN(Cc1ccco1)C(=O)CC1[CH]O1 + [H] | 104.1 |
| C-H | CN(Cc1cc[c]o1)C(=O)CC1CO1 + [H] | 119.7 |
| C-H | CN(Cc1c[c]co1)C(=O)CC1CO1 + [H] | 119.7 |
| C-H | CN(Cc1[c]cco1)C(=O)CC1CO1 + [H] | 120.8 |

CC(=O)N(C)Cc1ccc([N+](=O)[O-])cc1:

| bond | radicals formed | enthalpy of homolysis (kcal/mol) |
| --- | --- | --- |
| C-N | CC(=O)N(C)Cc1cc[c]cc1 + O=[N+][O-] | 73.9 |
| C-N | C[N]C(C)=O + [CH2]c1ccc([N+](=O)[O-])cc1 | 77.2 |
| C-H | CC(=O)N(C)[CH]c1ccc([N+](=O)[O-])cc1 + [H] | 84.1 |
| C-C | [CH3] + CN([C]=O)Cc1ccc([N+](=O)[O-])cc1 | 86.9 |
| C-N | CC(=O)[N]Cc1ccc([N+](=O)[O-])cc1 + [CH3] | 90.1 |
| C-N | C[C]=O + C[N]Cc1ccc([N+](=O)[O-])cc1 | 90.8 |
| C-H | [CH2]N(Cc1ccc([N+](=O)[O-])cc1)C(C)=O + [H] | 92.5 |
| C-C | [CH2]N(C)C(C)=O + O=[N+]([O-])c1cc[c]cc1 | 95.8 |
| C-H | [CH2]C(=O)N(C)Cc1ccc([N+](=O)[O-])cc1 + [H] | 99.1 |
| C-H | CC(=O)N(C)Cc1[c]cc([N+](=O)[O-])cc1 + [H] | 113.1 |
| C-H | CC(=O)N(C)Cc1c[c]c([N+](=O)[O-])cc1 + [H] | 115.3 |